Computed positions (bohr), relaxed molecules. Atoms in the order of the SMILES, hydrogens last

CCC[C@@H](CN)[Si](C)(C)C

C1: at (6.458, 1.926, 2.576)
C2: at (4.163, 2.624, 0.988)
C3: at (2.130, 0.583, 1.074)
C4: at (-0.342, 1.257, -0.293)
C5: at (0.042, 1.821, -3.099)
N6: at (0.827, -0.462, -4.457)
Si7: at (-2.855, -1.227, 0.277)
C8: at (-4.147, -0.693, 3.533)
C9: at (-1.553, -4.506, 0.116)
C10: at (-5.470, -0.869, -2.071)
H11: at (5.934, 1.678, 4.553)
H12: at (7.917, 3.374, 2.482)
H13: at (7.286, 0.152, 1.925)
H14: at (3.361, 4.406, 1.659)
H15: at (4.755, 2.949, -0.961)
H16: at (2.906, -1.175, 0.305)
H17: at (1.709, 0.169, 3.057)
H18: at (-1.066, 2.999, 0.572)
H19: at (-1.750, 2.432, -3.913)
H20: at (1.368, 3.397, -3.336)
H21: at (2.570, -1.003, -3.888)
H22: at (0.963, -0.103, -6.330)
H23: at (-5.021, 1.169, 3.695)
H24: at (-5.580, -2.099, 3.997)
H25: at (-2.667, -0.817, 4.965)
H26: at (-3.035, -5.880, 0.532)
H27: at (-0.813, -4.894, -1.766)
H28: at (-0.039, -4.795, 1.484)
H29: at (-6.986, -2.206, -1.669)
H30: at (-6.282, 1.028, -2.028)
H31: at (-4.785, -1.237, -3.979)

Bonds of each atom but hydrogen, with their lengths:
C1: C2 2.877, H11 2.060, H12 2.058, H13 2.063
C2: C1 2.877, C3 2.882, H14 2.066, H15 2.063
C3: C2 2.882, C4 2.904, H16 2.070, H17 2.069
C4: C3 2.904, C5 2.888, Si7 3.579, H18 2.075
C5: C4 2.888, N6 2.770, H19 2.061, H20 2.073
N6: C5 2.770, H21 1.912, H22 1.912
Si7: C4 3.579, C8 3.543, C9 3.532, C10 3.533
C8: Si7 3.543, H23 2.063, H24 2.060, H25 2.063
C9: Si7 3.532, H26 2.063, H27 2.059, H28 2.061
C10: Si7 3.533, H29 2.061, H30 2.064, H31 2.060

FCc1ncccc1Br

F1: at (-1.592, -5.246, 0.789)
C2: at (-1.023, -3.799, -1.326)
C3: at (-0.145, -1.230, -0.522)
N4: at (2.305, -0.729, -0.882)
C5: at (3.196, 1.519, -0.172)
C6: at (1.707, 3.374, 0.938)
C7: at (-0.840, 2.881, 1.309)
C8: at (-1.767, 0.549, 0.559)
Br9: at (-5.230, -0.160, 1.001)
H10: at (-2.725, -3.695, -2.478)
H11: at (0.495, -4.725, -2.352)
H12: at (5.186, 1.840, -0.505)
H13: at (2.522, 5.160, 1.492)
H14: at (-2.084, 4.262, 2.151)

Bonds of each atom but hydrogen, with their lengths:
F1: C2 2.625
C2: F1 2.625, C3 2.831, H10 2.058, H11 2.053
C3: C2 2.831, N4 2.526, C8 2.639
N4: C3 2.526, C5 2.520
C5: N4 2.520, C6 2.625, H12 2.043
C6: C5 2.625, C7 2.621, H13 2.040
C7: C6 2.621, C8 2.619, H14 2.041
C8: C3 2.639, C7 2.619, Br9 3.562
Br9: C8 3.562